Molecules in contact (calculated, gas phase, best geometry found, against the relaxed molecules far apart, machine-learned potential, ±0.4 kJ/mol)

| pair | energy gained on contact (kJ/mol) | closest contact |
| --- | --- | --- |
| fluoromethane, CF with chlorine, ClCl | 9.5 | F···Cl 2.82 Å |
| N#CCCN=O with bromomethane, CBr | 15.6 | N···H 2.46 Å |
| pyridinium, c1cc[nH+]cc1 with fluoroform, FC(F)F | 32.5 | H···F 1.95 Å |
| C/N=C(/C)OC with uracil, O=c1cc[nH]c(=O)[nH]1 | 54.7 | N···H 1.81 Å |